# Reaction energies, computed (isolated molecules, 298.15 K, machine-learned potential, ±4 kJ/mol)

| reaction | ΔH (kJ/mol) | ΔG (kJ/mol) |
| --- | --- | --- |
| C#CCCc1cccc(Cc2ccccc2)c1 + ClCl (chlorine) → C#CCCc1cccc(C(Cl)c2ccccc2)c1 + Cl (hydrogen chloride) | -119.2 | -115.8 |
| C#CCCc1cccc(Cc2ccccc2)c1 + ClCl (chlorine) → C#CCC(Cl)c1cccc(Cc2ccccc2)c1 + Cl (hydrogen chloride) | -125.7 | -121.4 |
| Sc1nccc(Cl)n1 + ClCl (chlorine) → Sc1nc(Cl)cc(Cl)n1 + Cl (hydrogen chloride) | -124.7 | -122.6 |
| Sc1nccc(Cl)n1 + O[N+](=O)[O-] (nitric acid) → O=[N+]([O-])c1cnc(S)nc1Cl + O (water) | -83.9 | -78.5 |
| CCc1coc([N+](=O)[O-])n1 + ClCl (chlorine) → CC(Cl)c1coc([N+](=O)[O-])n1 + Cl (hydrogen chloride) | -120.6 | -116.8 |
| CCc1coc([N+](=O)[O-])n1 + O[N+](=O)[O-] (nitric acid) → CCc1nc([N+](=O)[O-])oc1[N+](=O)[O-] + O (water) | -83.8 | -77.8 |
| COc1ccc(N2CC2Oc2ccccc2)cc1 + O[N+](=O)[O-] (nitric acid) → COc1ccc(N2CC2Oc2ccccc2[N+](=O)[O-])cc1 + O (water) | -111.2 | -103.8 |
| COc1ccc(N2CC2Oc2ccccc2)cc1 + ClCl (chlorine) → COc1ccc(N2CC2(Cl)Oc2ccccc2)cc1 + Cl (hydrogen chloride) | -123.3 | -119.2 |
| CC(=O)c1cc(C(C)=O)cc(C(C)C)c1 + ClCl (chlorine) → CC(=O)c1cc(C(C)=O)c(Cl)c(C(C)C)c1 + Cl (hydrogen chloride) | -102.4 | -98.5 |
| CC(=O)c1cc(C(C)=O)cc(C(C)C)c1 + C (methane) → CC (ethane) + CCc1cc(C(C)=O)cc(C(C)=O)c1 | 16.3 | 11.2 |
| CC(=O)c1ccc(C(=O)O)c([N+](=O)[O-])c1 + ClCl (chlorine) → CC(=O)c1cc(Cl)c(C(=O)O)c([N+](=O)[O-])c1 + Cl (hydrogen chloride) | -108.3 | -105.3 |
| CC(=O)c1ccc(C(=O)O)c([N+](=O)[O-])c1 + C (methane) → CC=O (acetaldehyde) + Cc1ccc(C(=O)O)c([N+](=O)[O-])c1 | 34.5 | 22.2 |